**Calculated interaction energies (isolated molecules, molecules kept rigid in the shapes that they have in contact, zero with the same shapes far apart, ±0.1 kcal/mol)**

**C=C(C)CO[SiH3] and phenol (Oc1ccccc1), O···H**

| distance (Å) | energy (kcal/mol) |
| --- | --- |
| 1.48 | -3.0 |
| 1.68 | -7.2 |
| 1.88 | -8.1 |
| 2.08 | -7.6 |
| 2.28 | -6.7 |
| 2.58 | -5.2 |
| 2.88 | -3.9 |
| 3.38 | -2.4 |
| 3.88 | -1.6 |
| 4.88 | -0.7 |
| 5.88 | -0.3 |
| 7.88 | -0.1 |

**C/N=C(/C)CF and acetylene (C#C), N···H**

| distance (Å) | energy (kcal/mol) |
| --- | --- |
| 1.80 | -1.7 |
| 2.00 | -3.8 |
| 2.20 | -4.3 |
| 2.40 | -4.0 |
| 2.60 | -3.5 |
| 2.90 | -2.7 |
| 3.20 | -2.0 |
| 3.70 | -1.2 |
| 4.20 | -0.8 |
| 5.20 | -0.3 |
| 6.20 | -0.2 |
| 8.20 | -0.1 |

**O=C(O)CBr and acetamide (CC(N)=O), H···O**

| distance (Å) | energy (kcal/mol) |
| --- | --- |
| 1.21 | -4.3 |
| 1.41 | -17.4 |
| 1.61 | -20.1 |
| 1.81 | -18.7 |
| 2.01 | -16.1 |
| 2.31 | -12.0 |
| 2.61 | -8.8 |
| 3.11 | -5.3 |
| 3.61 | -3.3 |
| 4.61 | -1.5 |
| 5.61 | -0.8 |
| 7.61 | -0.3 |

**C=C[C@@H]1C[C@@H]1C and methanethiol (CS), C···S**

| distance (Å) | energy (kcal/mol) |
| --- | --- |
| 3.41 | -1.6 |
| 3.61 | -2.8 |
| 3.81 | -3.1 |
| 4.01 | -3.0 |
| 4.21 | -2.6 |
| 4.51 | -2.0 |
| 4.81 | -1.5 |
| 5.31 | -0.9 |
| 5.81 | -0.6 |
| 6.81 | -0.2 |
| 7.81 | -0.1 |
| 9.81 | 0.0 |

**CN(C)CS and trimethylamine (CN(C)C), S···N**

| distance (Å) | energy (kcal/mol) |
| --- | --- |
| 3.03 | -2.1 |
| 3.23 | -4.7 |
| 3.43 | -5.3 |
| 3.63 | -5.0 |
| 3.83 | -4.3 |
| 4.13 | -3.2 |
| 4.43 | -2.3 |
| 4.93 | -1.2 |
| 5.43 | -0.7 |
| 6.43 | -0.2 |
| 7.43 | -0.1 |
| 9.43 | 0.0 |

**CC(=N)CN and hydrogen cyanide (C#N), N···H**

| distance (Å) | energy (kcal/mol) |
| --- | --- |
| 1.65 | -3.8 |
| 1.85 | -6.9 |
| 2.05 | -7.6 |
| 2.25 | -7.2 |
| 2.45 | -6.4 |
| 2.75 | -5.1 |
| 3.05 | -3.9 |
| 3.55 | -2.6 |
| 4.05 | -1.7 |
| 5.05 | -0.9 |
| 6.05 | -0.5 |
| 8.05 | -0.2 |